Computed bonds broken and formed (gas phase, 298.15 K, bond dissociation enthalpies in kJ/mol, ±2 kJ/mol)

CC(=O)Nc1cnns1 + O (water) → CC(=O)NO + c1csnn1; broken N-C in CC(=O)Nc1cnns1 479.3, O-H in O (water) 496.4; formed N-O in CC(=O)NO 294.1, C-H in c1csnn1 497.8; ΔH 975.7 - 791.9 = 183.8 kJ/mol